**Bonds broken and formed, calculated (gas phase, 298.15 K, bond dissociation enthalpies in kcal/mol, from a machine-learned potential, ±0.5 kcal/mol)**

CC(=O)OCC(O)CC(C)(C)C + chlorine, ClCl -> CC(=O)OCCl + CC(C)(C)CC(O)Cl
Broken: C-C in CC(=O)OCC(O)CC(C)(C)C 86.0, Cl-Cl in chlorine, ClCl 57.8
Formed: C-Cl in CC(=O)OCCl 80.9, C-Cl in CC(C)(C)CC(O)Cl 83.2
ΔH = 143.8 - 164.1 = -20.3 kcal/mol

COc1ccnc(C(N)=O)n1 + hydrogen sulfide, S -> COc1ccnc(S)n1 + formamide, NC=O
Broken: C-C in COc1ccnc(C(N)=O)n1 97.2, S-H in hydrogen sulfide, S 90.9
Formed: C-S in COc1ccnc(S)n1 87.2, C-H in formamide, NC=O 93.8
ΔH = 188.1 - 181.0 = 7.1 kcal/mol

CCc1cnc(O)nc1 + hydrogen peroxide, OO -> ethanol, CCO + Oc1cnc(O)nc1
Broken: C-C in CCc1cnc(O)nc1 105.4, O-O in hydrogen peroxide, OO 50.1
Formed: C-O in ethanol, CCO 93.9, C-O in Oc1cnc(O)nc1 110.9
ΔH = 155.5 - 204.8 = -49.3 kcal/mol